Conformers, calculated (isolated molecules, atoms numbered as in the SMILES, hydrogens last, from a machine-learned potential, ±0.1 kcal/mol)

O=C(Nc1csnn1)[C@H]1OCCCS[C@H]2CCC[C@@H]21

conformer: shape | energy above the lowest (kcal/mol)
- 1: O1-C2-N3-C4 0°; C2-N3-C4-C5 2°; O1-C2-C9-O10 162° | 0.00
- 2: O1-C2-N3-C4 0°; C2-N3-C4-C5 3°; O1-C2-C9-O10 164° | 0.03
- 3: O1-C2-N3-C4 -1°; C2-N3-C4-C5 4°; O1-C2-C9-O10 166° | 0.19
- 4: O1-C2-N3-C4 0°; C2-N3-C4-C5 3°; O1-C2-C9-O10 169° | 0.30
- 5: O1-C2-N3-C4 -1°; C2-N3-C4-C5 2°; O1-C2-C9-O10 163° | 1.69

O=C(Nc1csnn1)[C@H]1OCCCS[C@@H]2CCC[C@H]21

- 1: O1-C2-N3-C4 0°; C2-N3-C4-C5 1°; O1-C2-C9-O10 174° | 0.00
- 2: O1-C2-N3-C4 -1°; C2-N3-C4-C5 5°; O1-C2-C9-O10 163° | 1.46
- 3: O1-C2-N3-C4 0°; C2-N3-C4-C5 0°; O1-C2-C9-O10 157° | 2.15
- 4: O1-C2-N3-C4 1°; C2-N3-C4-C5 -1°; O1-C2-C9-O10 178° | 2.83
- 5: O1-C2-N3-C4 2°; C2-N3-C4-C5 -3°; O1-C2-C9-O10 -147° | 2.96

C[Si](C)(CNO)[C@H](Sc1ccnnn1)c1n[nH]nc1C(F)(F)F

- 1: C1-Si2-C4-N5 145°; Si2-C4-N5-O6 172°; C4-N5-O6-H33 122°; C1-Si2-C7-S8 -73°; Si2-C7-S8-C9 113° | 0.00
- 2: C1-Si2-C4-N5 -51°; Si2-C4-N5-O6 178°; C4-N5-O6-H33 125°; C1-Si2-C7-S8 176°; Si2-C7-S8-C9 164° | 0.06
- 3: C1-Si2-C4-N5 -48°; Si2-C4-N5-O6 178°; C4-N5-O6-H33 124°; C1-Si2-C7-S8 -61°; Si2-C7-S8-C9 102° | 0.40
- 4: C1-Si2-C4-N5 -52°; Si2-C4-N5-O6 177°; C4-N5-O6-H33 123°; C1-Si2-C7-S8 58°; Si2-C7-S8-C9 103° | 0.65
- 5: C1-Si2-C4-N5 -159°; Si2-C4-N5-O6 -170°; C4-N5-O6-H33 -123°; C1-Si2-C7-S8 -178°; Si2-C7-S8-C9 102° | 0.73

CSc1snnc1/C=C/C=N/O

- 1: C1-S2-C3-S4 2°; N6-C7-C8-C9 2°; C8-C9-C10-N11 -179°; C10-N11-O12-H19 180° | 0.00
- 2: C1-S2-C3-S4 98°; N6-C7-C8-C9 -4°; C8-C9-C10-N11 180°; C10-N11-O12-H19 -179° | 0.74
- 3: C1-S2-C3-S4 -88°; N6-C7-C8-C9 3°; C8-C9-C10-N11 -180°; C10-N11-O12-H19 180° | 0.78
- 4: C1-S2-C3-S4 -71°; N6-C7-C8-C9 0°; C8-C9-C10-N11 -179°; C10-N11-O12-H19 -180° | 0.83
- 5: C1-S2-C3-S4 -112°; N6-C7-C8-C9 -169°; C8-C9-C10-N11 179°; C10-N11-O12-H19 -179° | 1.52